Conformers of N[C@H](NS(=O)(=O)c1ccccc1)c1ccccn1, computed (isolated molecules, atoms numbered as in the SMILES, hydrogens last, from a machine-learned potential, ±0.004 eV)

| conformer | shape | relative energy (eV) |
| --- | --- | --- |
| 1 | H19-N1-C2-N3 66°; N1-C2-N3-S4 146°; C2-N3-S4-O5 170°; N3-S4-C7-C8 -108°; N1-C2-C13-C14 -105° | 0.000 |
| 2 | H19-N1-C2-N3 -63°; N1-C2-N3-S4 -66°; C2-N3-S4-O5 39°; N3-S4-C7-C8 -77°; N1-C2-C13-C14 -2°; hydrogen bond N1-H···O5 2.16 Å | 0.072 |
| 3 | H19-N1-C2-N3 78°; N1-C2-N3-S4 174°; C2-N3-S4-O5 -155°; N3-S4-C7-C8 -120°; N1-C2-C13-C14 -130° | 0.104 |
| 4 | H19-N1-C2-N3 -50°; N1-C2-N3-S4 148°; C2-N3-S4-O5 28°; N3-S4-C7-C8 113°; N1-C2-C13-C14 -113° | 0.114 |
| 5 | H19-N1-C2-N3 -166°; N1-C2-N3-S4 156°; C2-N3-S4-O5 56°; N3-S4-C7-C8 -85°; N1-C2-C13-C14 99° | 0.147 |